# Electron affinities of radicals (calculated, isolated molecules, 298.15 K, ±1.9 kJ/mol)

radical: anion | electron affinity (kJ/mol)
NC1CC(C[O])CO1: NC1CC(C[O-])CO1 | 241